Calculated bond strengths of CC(C)c1cscc1Cl (isolated molecules, 298.15 K, machine-learned potential, ±0.02 eV)

bond  radicals formed                           bond dissociation enthalpy (eV)
C-C   methyl radical ([CH3]) + C[CH]c1cscc1Cl   3.297
C-C   isopropyl radical (C[CH]C) + Clc1[c]csc1  4.569
C-Cl  CC(C)c1[c]csc1 + chlorine atom ([Cl])     4.219
C-H   [CH2]C(C)c1cscc1Cl + hydrogen atom ([H])  4.419
C-H   C[C](C)c1cscc1Cl + hydrogen atom ([H])    3.868
C-H   CC(C)c1[c]scc1Cl + hydrogen atom ([H])    5.043
C-H   CC(C)c1cs[c]c1Cl + hydrogen atom ([H])    5.179